Computed enthalpies of isomers of C8H13NO3 (isolated molecules, 298.15 K, ±0.2 kcal/mol)

isomer,ΔH relative to the lowest isomer listed (kcal/mol)
C=CO[C@H](/C=C/C(N)=O)COC,0.0
C=CO[C@H](/C=C\C(N)=O)COC,1.7